**Enthalpies of isomers of C8H7N3O2S, computed (gas phase, 298.15 K, ±0.6 kcal/mol)**

{"isomer": "NS(=O)(=O)c1ccc2cncnc2c1", "enthalpy_above_the_lowest_of_these_kcal_per_mol": 0.0}
{"isomer": "NS(=O)(=O)c1ccnc2cccnc12", "enthalpy_above_the_lowest_of_these_kcal_per_mol": 0.7}
{"isomer": "NS(=O)(=O)c1cccc2ncncc12", "enthalpy_above_the_lowest_of_these_kcal_per_mol": 0.9}
{"isomer": "NS(=O)(=O)c1cnc2ncccc2c1", "enthalpy_above_the_lowest_of_these_kcal_per_mol": 2.6}
{"isomer": "CS(=O)(=O)c1cnc2nccnc2c1", "enthalpy_above_the_lowest_of_these_kcal_per_mol": 13.8}
{"isomer": "CS(=O)(=O)c1ccnc2nccnc12", "enthalpy_above_the_lowest_of_these_kcal_per_mol": 15.3}
{"isomer": "O=S(=O)(c1ccccc1)c1nc[nH]n1", "enthalpy_above_the_lowest_of_these_kcal_per_mol": 23.9}
{"isomer": "CS(=O)(=O)c1ccc2cnncc2n1", "enthalpy_above_the_lowest_of_these_kcal_per_mol": 32.7}
{"isomer": "O=S(=O)(c1ccccc1)c1cn[nH]n1", "enthalpy_above_the_lowest_of_these_kcal_per_mol": 33.8}
{"isomer": "CS(=O)(=O)c1cncc2nnccc12", "enthalpy_above_the_lowest_of_these_kcal_per_mol": 35.4}
{"isomer": "O/N=C/c1cc[nH]c1Oc1ccsn1", "enthalpy_above_the_lowest_of_these_kcal_per_mol": 50.2}
{"isomer": "C#Cc1c([N+](=O)[O-])cc(N)nc1SC", "enthalpy_above_the_lowest_of_these_kcal_per_mol": 94.3}